# Computed geometry of COC/C=C/N(C)CCOC, C8H17NO2 (isolated molecules, Å, at the energy minimum)

28
COC/C=C/N(C)CCOC C8H17NO2
C 2.934 -0.999 -0.654
H -3.975 -0.805 0.791
H -0.584 1.061 2.920
H -0.160 2.753 -0.150
H 1.251 -3.078 -2.534
C 1.269 0.617 0.209
H 1.415 1.194 -0.700
H -1.089 2.621 1.342
C -3.442 -0.240 0.032
H -4.149 0.399 -0.504
C 1.424 -2.108 -2.077
H -1.264 0.661 -0.986
C 0.087 0.467 2.306
H -0.396 -0.491 2.095
C -0.632 2.047 0.536
H 1.586 -1.364 -2.865
H 3.909 -1.195 -0.212
N 0.403 1.206 1.103
O -2.460 0.528 0.689
O 2.564 -2.233 -1.261
C 1.957 -0.526 0.371
H 0.542 -1.816 -1.501
H 1.819 -1.145 1.247
H -2.372 2.025 -0.730
H 3.059 -0.232 -1.430
C -1.717 1.305 -0.221
H 1.006 0.282 2.863
H -2.986 -0.934 -0.681

Rotational constants (GHz): 1.458, 0.554, 0.461